**Computed conformers (gas phase, atoms numbered as in the SMILES, hydrogens last, machine-learned potential, ±0.4 kJ/mol)**

**CC(C)(C)/C=C/C=N/C(=O)O**

conformer: shape | relative energy (kJ/mol)
- 1: C1-C2-C5-C6 -121°; C5-C6-C7-N8 -180°; C7-N8-C9-O10 0°; N8-C9-O11-H24 0° | 0.0
- 2: C1-C2-C5-C6 -121°; C5-C6-C7-N8 -179°; C7-N8-C9-O10 32°; N8-C9-O11-H24 -179° | 0.3
- 3: C1-C2-C5-C6 122°; C5-C6-C7-N8 0°; C7-N8-C9-O10 -1°; N8-C9-O11-H24 -180° | 11.5
- 4: C1-C2-C5-C6 -121°; C5-C6-C7-N8 0°; C7-N8-C9-O10 0°; N8-C9-O11-H24 0° | 11.9

**CC(C)(C)/C=C/C=N\C(=O)O**

- 1: C1-C2-C5-C6 1°; C5-C6-C7-N8 180°; C7-N8-C9-O10 75°; N8-C9-O11-H24 -175° | 0.0
- 2: C1-C2-C5-C6 2°; C5-C6-C7-N8 179°; C7-N8-C9-O10 50°; N8-C9-O11-H24 -2° | 5.0
- 3: C1-C2-C5-C6 122°; C5-C6-C7-N8 -177°; C7-N8-C9-O10 -53°; N8-C9-O11-H24 2° | 5.1
- 4: C1-C2-C5-C6 1°; C5-C6-C7-N8 37°; C7-N8-C9-O10 -96°; N8-C9-O11-H24 174° | 13.8

**CC(C)(C)/C=C\C=N/C(=O)O**

- 1: C1-C2-C5-C6 -61°; C5-C6-C7-N8 179°; C7-N8-C9-O10 81°; N8-C9-O11-H24 -175° | 0.0
- 2: C1-C2-C5-C6 1°; C5-C6-C7-N8 180°; C7-N8-C9-O10 83°; N8-C9-O11-H24 -174° | 0.1

**C#C[C@@H]1COCC[C@@H]2CCN[C@@H]21**

- 1: differs in other angles | 0.0
- 2: differs in other angles | 4.3
- 3: differs in other angles | 8.1
- 4: differs in other angles | 15.6

**C#C[C@@H]1COCC[C@H]2CCN[C@@H]21**

- 1: differs in other angles | 0.0
- 2: differs in other angles | 1.9
- 3: differs in other angles | 5.6
- 4: differs in other angles | 14.0
- 5: differs in other angles | 30.4

**C#C[C@@H]1COCC[C@H]2CCN[C@H]21**

- 1: differs in other angles | 0.0
- 2: differs in other angles | 5.7
- 3: differs in other angles | 6.4
- 4: differs in other angles | 11.5
- 5: differs in other angles | 18.0